# Bond dissociation enthalpies (calculated, isolated molecules, 298.15 K, machine-learned potential, ±2 kJ/mol)

## C=CC=C(C(=O)C(F)(F)F)C(F)F

bond: radicals formed | bond dissociation enthalpy (kJ/mol)
- C-C: C=CC=C([C]=O)C(F)F + F[C](F)F | 338.0
- C-H: C=CC=C([C](F)F)C(=O)C(F)(F)F + hydrogen atom ([H]) | 370.1
- C-H: C=[C]C=C(C(=O)C(F)(F)F)C(F)F + hydrogen atom ([H]) | 399.7
- C-C: C=CC=[C]C(F)F + O=[C]C(F)(F)F | 405.5
- C-F: C=CC=C([CH]F)C(=O)C(F)(F)F + fluorine atom ([F]) | 418.5
- C-C: C=CC=[C]C(=O)C(F)(F)F + F[CH]F | 422.3
- C-H: C=C[C]=C(C(=O)C(F)(F)F)C(F)F + hydrogen atom ([H]) | 438.6
- C-H: [CH]=CC=C(C(=O)C(F)(F)F)C(F)F + hydrogen atom ([H]) | 473.0
- C-C: vinyl radical ([CH]=C) + [CH]=C(C(=O)C(F)(F)F)C(F)F | 484.3
- C-F: C=CC=C(C(=O)[C](F)F)C(F)F + fluorine atom ([F]) | 487.3

## C=CC=C(C(=O)C(F)(F)F)S(C)=O

- C-S: C=CC=C([S]=O)C(=O)C(F)(F)F + methyl radical ([CH3]) | 217.3
- C-S: C=CC=[C]C(=O)C(F)(F)F + C[S]=O | 261.1
- C-C: C=CC=C([C]=O)S(C)=O + F[C](F)F | 332.4
- C-C: C=CC=[C]S(C)=O + O=[C]C(F)(F)F | 396.3
- C-H: C=[C]C=C(C(=O)C(F)(F)F)S(C)=O + hydrogen atom ([H]) | 403.5
- C-H: C=C[C]=C(C(=O)C(F)(F)F)S(C)=O + hydrogen atom ([H]) | 414.7
- C-H: [CH2]S(=O)C(=CC=C)C(=O)C(F)(F)F + hydrogen atom ([H]) | 426.6
- C-H: [CH]=CC=C(C(=O)C(F)(F)F)S(C)=O + hydrogen atom ([H]) | 467.6
- C-C: vinyl radical ([CH]=C) + [CH]=C(C(=O)C(F)(F)F)S(C)=O | 477.2
- C-F: C=CC=C(C(=O)[C](F)F)S(C)=O + fluorine atom ([F]) | 493.7